**Computed electron affinities of radicals (isolated molecules, 298.15 K, machine-learned potential, ±0.5 kcal/mol)**

radical	anion	electron affinity (kcal/mol)
[NH]CC1(F)CCCCC1	[NH-]CC1(F)CCCCC1	23.8
CC(=O)C1CCCC(C[NH])O1	CC(=O)C1CCCC(C[NH-])O1	24.3
c1ccc(C2C[N]2)cc1	c1ccc(C2C[N-]2)cc1	29.5
COC([CH]C(N)=O)OC	COC([CH-]C(N)=O)OC	43.0
[CH2]C(=O)C1CCCC(CN)O1	[CH2-]C(=O)C1CCCC(CN)O1	47.5
COC1=CN=C[N]1	COc1cnc[n-]1	49.4
[CH2]C(=O)c1cccc2cc(C=C)[nH]c12	C=Cc1cc2cccc(C([CH2-])=O)c2[nH]1	53.9
[NH]c1cccc(S(=O)(=O)NCO)c1	[NH-]c1cccc(S(=O)(=O)NCO)c1	54.0
NCCNS(=O)(=O)c1cccc(C[O])c1	NCCNS(=O)(=O)c1cccc(C[O-])c1	59.7
CS(=O)(=O)O[CH]C=O	CS(=O)(=O)O[CH-]C=O	61.6
[CH2]S(=O)(=O)OCC=O	[CH2-]S(=O)(=O)OCC=O	63.4
C[Si](C)(C)[CH]C(=O)C(=O)CC1CO1	C[Si](C)(C)[CH-]C(=O)C(=O)CC1CO1	65.3
C=C(COC=CC([NH])=O)C(C)(C)C	C=C(COC=CC([NH-])=O)C(C)(C)C	66.0
C=CC1=Cc2cccc(C(C)=O)c2[N]1	C=Cc1cc2cccc(C(C)=O)c2[n-]1	67.6
COC(CC([NH])=O)OC	COC(CC([NH-])=O)OC	69.2
NCC[N]S(=O)(=O)c1cccc(CO)c1	NCC[N-]S(=O)(=O)c1cccc(CO)c1	77.3
Nc1cccc(S(=O)(=O)[N]CO)c1	Nc1cccc(S(=O)(=O)[N-]CO)c1	79.2